**Bond dissociation enthalpies (calculated, isolated molecules, 298.15 K, some bonds left out, from a machine-learned potential, ±2 kJ/mol)**

CC(=O)OCC(C)Cc1ccccc1

bond	radicals formed	bond dissociation enthalpy (kJ/mol)
C-C	methyl radical, [CH3] + CC(CO[C]=O)Cc1ccccc1	392.2
C-O	acetyl radical, C[C]=O + CC(C[O])Cc1ccccc1	416.9
C-O	CC([O])=O + [CH2]C(C)Cc1ccccc1	375.8
C-C	[CH2]OC(C)=O + C[CH]Cc1ccccc1	373.4
C-C	CC(=O)OC[CH]Cc1ccccc1 + methyl radical, [CH3]	372.0
C-C	C[CH]COC(C)=O + benzyl radical, [CH2]c1ccccc1	323.6
C-C	[CH2]C(C)COC(C)=O + phenyl radical, [c]1ccccc1	433.1
C-H	[CH2]C(=O)OCC(C)Cc1ccccc1 + hydrogen atom, [H]	412.6
C-H	CC(=O)O[CH]C(C)Cc1ccccc1 + hydrogen atom, [H]	407.9
C-H	C[C](COC(C)=O)Cc1ccccc1 + hydrogen atom, [H]	405.0
C-H	[CH2]C(COC(C)=O)Cc1ccccc1 + hydrogen atom, [H]	425.9
C-H	CC(=O)OCC(C)[CH]c1ccccc1 + hydrogen atom, [H]	367.5
C-H	CC(=O)OCC(C)Cc1[c]cccc1 + hydrogen atom, [H]	468.9
C-H	CC(=O)OCC(C)Cc1c[c]ccc1 + hydrogen atom, [H]	469.4
C-H	CC(=O)OCC(C)Cc1cc[c]cc1 + hydrogen atom, [H]	472.5

CC(=O)OCC(C)F

bond	radicals formed	bond dissociation enthalpy (kJ/mol)
C-C	methyl radical, [CH3] + CC(F)CO[C]=O	398.3
C-O	acetyl radical, C[C]=O + CC(F)C[O]	418.2
C-O	CC([O])=O + [CH2]C(C)F	373.3
C-C	[CH2]OC(C)=O + C[CH]F	377.1
C-C	CC(=O)OC[CH]F + methyl radical, [CH3]	386.6
C-F	C[CH]COC(C)=O + fluorine atom, [F]	478.8
C-H	[CH2]C(=O)OCC(C)F + hydrogen atom, [H]	412.4
C-H	CC(=O)O[CH]C(C)F + hydrogen atom, [H]	411.1
C-H	C[C](F)COC(C)=O + hydrogen atom, [H]	409.8
C-H	[CH2]C(F)COC(C)=O + hydrogen atom, [H]	431.9

CC(=O)OCC(C)N[N+](=O)[O-]

bond	radicals formed	bond dissociation enthalpy (kJ/mol)
C-C	methyl radical, [CH3] + CC(CO[C]=O)N[N+](=O)[O-]	401.2
C-O	acetyl radical, C[C]=O + CC(C[O])N[N+](=O)[O-]	419.2
C-O	CC([O])=O + [CH2]C(C)N[N+](=O)[O-]	377.6
C-C	[CH2]OC(C)=O + C[CH]N[N+](=O)[O-]	353.8
C-C	CC(=O)OC[CH]N[N+](=O)[O-] + methyl radical, [CH3]	345.7
C-N	C[CH]COC(C)=O + [NH][N+](=O)[O-]	385.6
C-H	[CH2]C(=O)OCC(C)N[N+](=O)[O-] + hydrogen atom, [H]	412.7
C-H	CC(=O)O[CH]C(C)N[N+](=O)[O-] + hydrogen atom, [H]	417.4
C-H	C[C](COC(C)=O)N[N+](=O)[O-] + hydrogen atom, [H]	393.4
C-H	[CH2]C(COC(C)=O)N[N+](=O)[O-] + hydrogen atom, [H]	430.8
N-H	CC(=O)OCC(C)[N][N+](=O)[O-] + hydrogen atom, [H]	422.8
N-N	CC(=O)OCC(C)[NH] + O=[N+][O-]	216.0

CC(=O)OCC(C)O

bond	radicals formed	bond dissociation enthalpy (kJ/mol)
C-C	methyl radical, [CH3] + CC(O)CO[C]=O	395.0
C-O	acetyl radical, C[C]=O + CC(O)C[O]	416.3
C-O	CC([O])=O + [CH2]C(C)O	378.6
C-C	[CH2]OC(C)=O + C[CH]O	364.9
C-C	CC(=O)OC[CH]O + methyl radical, [CH3]	349.4
C-O	C[CH]COC(C)=O + hydroxyl radical, [OH]	404.8
C-H	[CH2]C(=O)OCC(C)O + hydrogen atom, [H]	412.3
C-H	CC(=O)O[CH]C(C)O + hydrogen atom, [H]	416.2
C-H	C[C](O)COC(C)=O + hydrogen atom, [H]	381.3
C-H	[CH2]C(O)COC(C)=O + hydrogen atom, [H]	430.6
O-H	CC(=O)OCC(C)[O] + hydrogen atom, [H]	452.3

CC(=O)OCC(C)ON=O

bond	radicals formed	bond dissociation enthalpy (kJ/mol)
C-C	methyl radical, [CH3] + CC(CO[C]=O)ON=O	400.3
C-O	acetyl radical, C[C]=O + CC(C[O])ON=O	422.0
C-O	CC([O])=O + [CH2]C(C)ON=O	377.0
C-C	CC(=O)OC[CH]ON=O + methyl radical, [CH3]	373.1
C-O	C[CH]COC(C)=O + [O]N=O	258.2
N-O	CC(=O)OCC(C)[O] + [N]=O	182.9
C-H	[CH2]C(=O)OCC(C)ON=O + hydrogen atom, [H]	413.1
C-H	CC(=O)O[CH]C(C)ON=O + hydrogen atom, [H]	413.9
C-H	[CH2]C(COC(C)=O)ON=O + hydrogen atom, [H]	431.1

CC(=O)OCC(C)P(C)(C)=O

bond	radicals formed	bond dissociation enthalpy (kJ/mol)
C-C	methyl radical, [CH3] + CC(CO[C]=O)P(C)(C)=O	397.9
C-O	acetyl radical, C[C]=O + CC(C[O])P(C)(C)=O	420.0
C-O	CC([O])=O + [CH2]C(C)P(C)(C)=O	372.5
C-C	[CH2]OC(C)=O + C[CH]P(C)(C)=O	364.3
C-C	CC(=O)OC[CH]P(C)(C)=O + methyl radical, [CH3]	367.4
C-P	C[CH]COC(C)=O + C[P](C)=O	350.3
C-P	CC(=O)OCC(C)[P](C)=O + methyl radical, [CH3]	359.3
C-H	[CH2]C(=O)OCC(C)P(C)(C)=O + hydrogen atom, [H]	415.0
C-H	CC(=O)O[CH]C(C)P(C)(C)=O + hydrogen atom, [H]	408.7
C-H	C[C](COC(C)=O)P(C)(C)=O + hydrogen atom, [H]	405.6
C-H	[CH2]C(COC(C)=O)P(C)(C)=O + hydrogen atom, [H]	422.2
C-H	[CH2]P(C)(=O)C(C)COC(C)=O + hydrogen atom, [H]	431.3